# Vibrations, calculated (isolated molecules, harmonic)

## C=CCCOC=C, C6H10O

Harmonic vibrations (cm^-1): 60, 88, 114, 224, 250, 291, 379, 471, 599, 683, 714, 828, 836, 878, 938, 975, 992, 998, 1026, 1064, 1104, 1170, 1244, 1254, 1291, 1319, 1354, 1367, 1414, 1452, 1461, 1481, 1522, 1680, 1695, 3013, 3037, 3063, 3091, 3142, 3169, 3181, 3206, 3235, 3276
Zero-point energy: 386.6 kJ/mol
Entropy at 298.15 K (vibrations below 60 cm^-1 counted as 60): 369.5 J/(mol K)
Rotational constants (GHz): 7.850, 1.150, 1.122

## C=CCCO/C=C\C#CC, C9H12O

Harmonic vibrations (cm^-1): 50, 55, 61, 87, 105, 151, 184, 250, 268, 304, 351, 393, 429, 476, 560, 637, 689, 752, 793, 846, 938, 942, 951, 959, 1013, 1031, 1054, 1056, 1070, 1099, 1194, 1208, 1273, 1302, 1325, 1335, 1352, 1415, 1418, 1449, 1458, 1487, 1492, 1492, 1517, 1676, 1694, 2293, 3042, 3043, 3073, 3105, 3113, 3120, 3131, 3138, 3147, 3175, 3206, 3235
Zero-point energy: 487.2 kJ/mol
Entropy at 298.15 K (vibrations below 60 cm^-1 counted as 60): 450.7 J/(mol K)
Rotational constants (GHz): 1.399, 1.132, 0.673

## C=CCCO/C=C/C(=O)OC, C8H12O3

Harmonic vibrations (cm^-1): 33, 49, 79, 95, 107, 135, 157, 214, 225, 256, 328, 351, 369, 428, 480, 582, 685, 752, 768, 834, 844, 878, 941, 968, 976, 1004, 1025, 1049, 1064, 1102, 1166, 1186, 1190, 1224, 1251, 1271, 1293, 1320, 1348, 1367, 1374, 1418, 1461, 1479, 1481, 1496, 1509, 1519, 1684, 1696, 1774, 3025, 3040, 3064, 3077, 3094, 3142, 3146, 3168, 3176, 3212, 3236, 3240
Zero-point energy: 501.9 kJ/mol
Entropy at 298.15 K (vibrations below 60 cm^-1 counted as 60): 464.2 J/(mol K)
Rotational constants (GHz): 3.702, 0.338, 0.328

## C=CCCO/C=C\C(=O)OC, C8H12O3

Harmonic vibrations (cm^-1): 24, 33, 51, 84, 107, 141, 149, 174, 217, 291, 299, 364, 384, 400, 490, 606, 682, 748, 764, 815, 838, 883, 933, 939, 966, 1012, 1033, 1048, 1068, 1100, 1160, 1173, 1186, 1212, 1227, 1250, 1287, 1318, 1323, 1369, 1407, 1460, 1461, 1479, 1488, 1495, 1509, 1519, 1695, 1703, 1780, 3020, 3040, 3062, 3073, 3094, 3140, 3141, 3142, 3170, 3174, 3234, 3234
Zero-point energy: 500.4 kJ/mol
Entropy at 298.15 K (vibrations below 60 cm^-1 counted as 60): 469.2 J/(mol K)
Rotational constants (GHz): 2.239, 0.456, 0.394